# Bonds broken and formed, computed (isolated molecules, 298.15 K, bond dissociation enthalpies in kcal/mol, ±0.5 kcal/mol)

COc1ccc(C=O)s1 + chlorine (ClCl) -> O=CCl + COc1ccc(Cl)s1: ΔH -16.6 kcal/mol
  broken: C-C in COc1ccc(C=O)s1 106.5, Cl-Cl in chlorine (ClCl) 57.8
  formed: C-Cl in O=CCl 82.9, C-Cl in COc1ccc(Cl)s1 98.0